Conformers (calculated, isolated molecules, atoms numbered as in the SMILES, hydrogens last, ±0.004 eV)

**O=C/C=C\[C@@H](O)CC(=O)O**

| conformer | shape | relative energy (eV) |
| --- | --- | --- |
| 1 | O1-C2-C3-C4 13°; C3-C4-C5-O6 158°; C4-C5-O6-H15 -177°; C4-C5-C7-C8 -179°; C5-C7-C8-O9 11°; hydrogen bond O6-H···O9 2.08 Å | 0.000 |
| 2 | O1-C2-C3-C4 -179°; C3-C4-C5-O6 -4°; C4-C5-O6-H15 -176°; C4-C5-C7-C8 176°; C5-C7-C8-O9 9°; hydrogen bond O6-H···O9 2.06 Å | 0.072 |
| 3 | O1-C2-C3-C4 -17°; C3-C4-C5-O6 68°; C4-C5-O6-H15 -71°; C4-C5-C7-C8 63°; C5-C7-C8-O9 -1°; hydrogen bond O6-H···O1 1.94 Å | 0.073 |
| 4 | O1-C2-C3-C4 -16°; C3-C4-C5-O6 64°; C4-C5-O6-H15 -66°; C4-C5-C7-C8 -57°; C5-C7-C8-O9 138°; hydrogen bond O6-H···O1 1.86 Å; hydrogen bond O10-H···O6 1.80 Å | 0.079 |

**O=C/C=C/[C@@H](O)CF**

| conformer | shape | relative energy (eV) |
| --- | --- | --- |
| 1 | O1-C2-C3-C4 179°; C3-C4-C5-O6 -4°; C4-C5-O6-H13 175°; C4-C5-C7-F8 178° | 0.000 |
| 2 | O1-C2-C3-C4 -179°; C3-C4-C5-O6 142°; C4-C5-O6-H13 171°; C4-C5-C7-F8 -176° | 0.028 |
| 3 | O1-C2-C3-C4 180°; C3-C4-C5-O6 4°; C4-C5-O6-H13 71°; C4-C5-C7-F8 -65° | 0.035 |
| 4 | O1-C2-C3-C4 -180°; C3-C4-C5-O6 120°; C4-C5-O6-H13 73°; C4-C5-C7-F8 -63° | 0.062 |
| 5 | O1-C2-C3-C4 -179°; C3-C4-C5-O6 -3°; C4-C5-O6-H13 -65°; C4-C5-C7-F8 59° | 0.066 |

**O=C/C=C\[C@@H](O)CF**

| conformer | shape | relative energy (eV) |
| --- | --- | --- |
| 1 | O1-C2-C3-C4 15°; C3-C4-C5-O6 157°; C4-C5-O6-H13 172°; C4-C5-C7-F8 -173° | 0.000 |
| 2 | O1-C2-C3-C4 -17°; C3-C4-C5-O6 71°; C4-C5-O6-H13 -71°; C4-C5-C7-F8 -54°; hydrogen bond O6-H···O1 1.99 Å | 0.047 |
| 3 | O1-C2-C3-C4 -2°; C3-C4-C5-O6 -39°; C4-C5-O6-H13 56°; C4-C5-C7-F8 56°; hydrogen bond O6-H···O1 1.79 Å | 0.047 |
| 4 | O1-C2-C3-C4 178°; C3-C4-C5-O6 114°; C4-C5-O6-H13 70°; C4-C5-C7-F8 -62° | 0.095 |
| 5 | O1-C2-C3-C4 15°; C3-C4-C5-O6 150°; C4-C5-O6-H13 -66°; C4-C5-C7-F8 -51° | 0.100 |

**O=C/C=C/C(O)O**

| conformer | shape | relative energy (eV) |
| --- | --- | --- |
| 1 | O1-C2-C3-C4 179°; C3-C4-C5-O6 124°; C4-C5-O6-H12 -58°; C4-C5-O7-H13 -178° | 0.000 |
| 2 | O1-C2-C3-C4 -179°; C3-C4-C5-O6 -15°; C4-C5-O6-H12 -60°; C4-C5-O7-H13 -176° | 0.004 |
| 3 | O1-C2-C3-C4 180°; C3-C4-C5-O6 -107°; C4-C5-O6-H12 -59°; C4-C5-O7-H13 -178° | 0.040 |
| 4 | O1-C2-C3-C4 0°; C3-C4-C5-O6 -1°; C4-C5-O6-H12 180°; C4-C5-O7-H13 55° | 0.073 |
| 5 | O1-C2-C3-C4 -3°; C3-C4-C5-O6 138°; C4-C5-O6-H12 175°; C4-C5-O7-H13 61° | 0.094 |

**O=C/C=C\C(O)O**

| conformer | shape | relative energy (eV) |
| --- | --- | --- |
| 1 | O1-C2-C3-C4 -15°; C3-C4-C5-O6 72°; C4-C5-O6-H12 -77°; C4-C5-O7-H13 -172°; hydrogen bond O6-H···O1 2.02 Å | 0.000 |
| 2 | O1-C2-C3-C4 21°; C3-C4-C5-O6 69°; C4-C5-O6-H12 -178°; C4-C5-O7-H13 56°; hydrogen bond O7-H···O1 1.80 Å | 0.023 |
| 3 | O1-C2-C3-C4 -179°; C3-C4-C5-O6 60°; C4-C5-O6-H12 52°; C4-C5-O7-H13 179° | 0.028 |
| 4 | O1-C2-C3-C4 0°; C3-C4-C5-O6 64°; C4-C5-O6-H12 -66°; C4-C5-O7-H13 66°; hydrogen bond O6-H···O1 2.09 Å; hydrogen bond O7-H···O1 2.08 Å | 0.044 |

**O=C/C=C\[C@@H](O)[SiH3]**

| conformer | shape | relative energy (eV) |
| --- | --- | --- |
| 1 | O1-C2-C3-C4 -5°; C3-C4-C5-O6 -33°; C4-C5-O6-H12 52°; hydrogen bond O6-H···O1 1.76 Å | 0.000 |
| 2 | O1-C2-C3-C4 8°; C3-C4-C5-O6 159°; C4-C5-O6-H12 -75° | 0.031 |
| 3 | O1-C2-C3-C4 9°; C3-C4-C5-O6 158°; C4-C5-O6-H12 180° | 0.038 |
| 4 | O1-C2-C3-C4 178°; C3-C4-C5-O6 148°; C4-C5-O6-H12 -63° | 0.084 |
| 5 | O1-C2-C3-C4 178°; C3-C4-C5-O6 -26°; C4-C5-O6-H12 -59° | 0.095 |